**Computed conformers (gas phase, atoms numbered as in the SMILES, hydrogens last, machine-learned potential, ±0.4 kJ/mol)**

CC[C@H]1CC[C@H]2[C@H](CC(=O)c3n[nH]nc3N(C)C)C[C@H]2C1:

conformer: shape | relative energy (kJ/mol)
1: C1-C2-C3-C4 73°; C6-C7-C8-C9 -168°; C7-C8-C9-O10 95°; C8-C9-C11-N12 0°; N14-C15-N16-C17 -131° | 0.0
2: C1-C2-C3-C4 60°; C6-C7-C8-C9 -172°; C7-C8-C9-O10 -4°; C8-C9-C11-N12 -5°; N14-C15-N16-C17 132° | 0.5
3: C1-C2-C3-C4 61°; C6-C7-C8-C9 -173°; C7-C8-C9-O10 -75°; C8-C9-C11-N12 10°; N14-C15-N16-C17 -132° | 1.9
4: C1-C2-C3-C4 -58°; C6-C7-C8-C9 -176°; C7-C8-C9-O10 -7°; C8-C9-C11-N12 4°; N14-C15-N16-C17 -132° | 2.7
5: C1-C2-C3-C4 58°; C6-C7-C8-C9 68°; C7-C8-C9-O10 -95°; C8-C9-C11-N12 3°; N14-C15-N16-C17 -4° | 5.2

CC[C@H]1CC[C@H]2[C@@H](C1)C[C@H]2CC(=O)c1n[nH]nc1N(C)C:

1: C1-C2-C3-C4 176°; C9-C10-C11-C12 174°; C10-C11-C12-O13 3°; C11-C12-C14-N15 -5°; N17-C18-N19-C20 -2° | 0.0
2: C1-C2-C3-C4 67°; C9-C10-C11-C12 172°; C10-C11-C12-O13 8°; C11-C12-C14-N15 -6°; N17-C18-N19-C20 -1° | 0.0
3: C1-C2-C3-C4 175°; C9-C10-C11-C12 -60°; C10-C11-C12-O13 96°; C11-C12-C14-N15 -4°; N17-C18-N19-C20 4° | 2.0
4: C1-C2-C3-C4 65°; C9-C10-C11-C12 -70°; C10-C11-C12-O13 -7°; C11-C12-C14-N15 -6°; N17-C18-N19-C20 132° | 2.6
5: C1-C2-C3-C4 -57°; C9-C10-C11-C12 170°; C10-C11-C12-O13 -106°; C11-C12-C14-N15 14°; N17-C18-N19-C20 0° | 4.7

CC[C@H]1CC[C@@H]2[C@H](CC(=O)c3n[nH]nc3N(C)C)C[C@H]2C1:

1: C1-C2-C3-C4 173°; C6-C7-C8-C9 -166°; C7-C8-C9-O10 95°; C8-C9-C11-N12 0°; N14-C15-N16-C17 -131°; C2 on C3 equatorial; C7 on C6 equatorial; C19 on C20 equatorial | 0.0
2: C1-C2-C3-C4 64°; C6-C7-C8-C9 -173°; C7-C8-C9-O10 -5°; C8-C9-C11-N12 3°; N14-C15-N16-C17 3°; C2 on C3 equatorial; C7 on C6 equatorial; C19 on C20 equatorial | 0.6
3: C1-C2-C3-C4 173°; C6-C7-C8-C9 -172°; C7-C8-C9-O10 -70°; C8-C9-C11-N12 -1°; N14-C15-N16-C17 131°; C2 on C3 equatorial; C7 on C6 equatorial; C19 on C20 equatorial | 1.0
4: C1-C2-C3-C4 -66°; C6-C7-C8-C9 74°; C7-C8-C9-O10 11°; C8-C9-C11-N12 9°; N14-C15-N16-C17 -133°; C2 on C3 equatorial; C7 on C6 equatorial; C19 on C20 equatorial | 1.5
5: C1-C2-C3-C4 63°; C6-C7-C8-C9 -171°; C7-C8-C9-O10 -71°; C8-C9-C11-N12 -3°; N14-C15-N16-C17 -3°; C2 on C3 equatorial; C7 on C6 equatorial; C19 on C20 equatorial | 1.5